# Computed bond dissociation enthalpies (isolated molecules, 298.15 K, machine-learned potential, ±0.4 kcal/mol)

## CC(C=O)B(O)O

| bond | radicals formed | bond dissociation enthalpy (kcal/mol) |
| --- | --- | --- |
| C-C | methyl radical ([CH3]) + O=C[CH]B(O)O | 78.2 |
| C-C | C[CH]B(O)O + formyl radical ([CH]=O) | 80.2 |
| C-H | C[C](C=O)B(O)O + hydrogen atom ([H]) | 89.8 |
| C-H | CC([C]=O)B(O)O + hydrogen atom ([H]) | 89.9 |
| C-B | C[CH]C=O + O[B]O | 95.0 |
| C-H | [CH2]C(C=O)B(O)O + hydrogen atom ([H]) | 100.8 |
| O-H | CC(C=O)B([O])O + hydrogen atom ([H]) | 117.7 |
| B-O | CC([B]O)C=O + hydroxyl radical ([OH]) | 151.6 |

## CC(C=O)C(=O)O

| bond | radicals formed | bond dissociation enthalpy (kcal/mol) |
| --- | --- | --- |
| C-C | C[CH]C(=O)O + formyl radical ([CH]=O) | 74.1 |
| C-C | C[CH]C=O + O=[C]O | 80.0 |
| C-C | methyl radical ([CH3]) + O=C[CH]C(=O)O | 80.8 |
| C-H | C[C](C=O)C(=O)O + hydrogen atom ([H]) | 85.7 |
| C-H | CC([C]=O)C(=O)O + hydrogen atom ([H]) | 90.6 |
| C-H | [CH2]C(C=O)C(=O)O + hydrogen atom ([H]) | 102.9 |
| C-O | CC([C]=O)C=O + hydroxyl radical ([OH]) | 109.0 |
| O-H | CC(C=O)C([O])=O + hydrogen atom ([H]) | 110.5 |